Relaxed molecules: calculated positions (Å); atoms in the order of the SMILES, hydrogens last

atom x y z
C1 0.908 2.149 0.719
C2 -0.123 1.855 -0.070
C3 -0.578 0.475 -0.352
C4 0.164 -0.408 -1.312
N5 0.250 -0.611 0.127
C6 -0.360 -1.706 0.713
O7 -1.225 -1.662 1.549
O8 0.192 -2.852 0.269
H9 1.462 1.366 1.217
H10 1.209 3.174 0.880
H11 -0.682 2.642 -0.560
H12 -1.646 0.303 -0.292
H13 -0.403 -1.134 -1.880
H14 1.067 -0.034 -1.772
H15 -0.236 -3.558 0.767

Bonds of each atom but hydrogen, with their lengths:
C1: C2 1.331, H9 1.081, H10 1.080
C2: C1 1.331, C3 1.480, H11 1.083
C3: C2 1.480, C4 1.501, N5 1.447, H12 1.083
C4: C3 1.501, N5 1.456, H13 1.082, H14 1.080
N5: C3 1.447, C4 1.456, C6 1.384
C6: N5 1.384, O7 1.204, O8 1.347
O7: C6 1.204
O8: C6 1.347, H15 0.964

Double bonds: C1=C2, C6=O7

SMILES: C=C[C@H]1CN1C(=O)O

---

atom x y z
C1 4.094 1.102 -1.340
S2 3.077 -0.053 -0.405
C3 1.838 1.093 0.248
C4 1.006 1.597 -0.890
O5 1.226 2.570 -1.539
O6 -0.023 0.725 -1.297
C7 -1.007 0.494 -0.398
O8 -1.136 1.093 0.631
C9 -1.921 -0.593 -0.914
O10 -2.828 -1.004 0.088
C11 -2.240 -1.666 1.115
C12 -3.237 -2.002 2.175
O13 -1.067 -1.925 1.130
H14 3.527 1.573 -2.138
H15 4.515 1.860 -0.684
H16 4.900 0.513 -1.772
H17 1.243 0.534 0.964
H18 2.320 1.936 0.738
H19 -1.311 -1.422 -1.268
H20 -2.516 -0.198 -1.732
H21 -3.646 -1.080 2.582
H22 -4.060 -2.570 1.746
H23 -2.753 -2.574 2.958

Bonds of each atom but hydrogen, with their lengths:
C1: S2 1.801, H14 1.086, H15 1.087, H16 1.088
S2: C1 1.801, C3 1.810
C3: S2 1.810, C4 1.497, H17 1.086, H18 1.088
C4: C3 1.497, O5 1.190, O6 1.409
O5: C4 1.190
O6: C4 1.409, C7 1.353
C7: O6 1.353, O8 1.198, C9 1.511
O8: C7 1.198
C9: C7 1.511, O10 1.413, H19 1.088, H20 1.086
O10: C9 1.413, C11 1.356
C11: O10 1.356, C12 1.493, O13 1.201
C12: C11 1.493, H21 1.088, H22 1.088, H23 1.084
O13: C11 1.201

Double bonds: C4=O5, C7=O8, C11=O13

SMILES: CSCC(=O)OC(=O)COC(C)=O

---

atom x y z
C1 -1.590 2.060 -1.181
N2 -0.140 2.064 -1.128
C3 0.374 3.275 -1.742
C4 0.425 0.895 -1.787
C5 0.167 -0.398 -1.026
C6 0.693 -0.362 0.400
Cl7 2.502 -0.307 0.310
C8 0.223 -1.504 1.316
C9 0.569 -2.875 0.743
C10 -1.297 -1.385 1.477
C11 0.853 -1.351 2.699
H12 -1.968 2.020 -2.215
H13 -1.993 1.208 -0.635
H14 -1.970 2.967 -0.712
H15 -0.026 4.146 -1.225
H16 0.103 3.352 -2.807
H17 1.459 3.294 -1.661
H18 1.501 1.048 -1.865
H19 0.032 0.795 -2.812
H20 -0.904 -0.601 -1.000
H21 0.632 -1.221 -1.570
H22 0.424 0.590 0.855
H23 0.248 -3.655 1.434
H24 0.069 -3.050 -0.209
H25 1.643 -2.976 0.593
H26 -1.580 -0.386 1.813
H27 -1.830 -1.604 0.553
H28 -1.637 -2.099 2.229
H29 0.447 -2.104 3.375
H30 0.634 -0.367 3.118
H31 1.933 -1.469 2.660

Bonds of each atom but hydrogen, with their lengths:
C1: N2 1.451, H12 1.102, H13 1.089, H14 1.089
N2: C1 1.451, C3 1.452, C4 1.456
C3: N2 1.452, H15 1.089, H16 1.102, H17 1.088
C4: N2 1.456, C5 1.522, H18 1.090, H19 1.102
C5: C4 1.522, C6 1.520, H20 1.090, H21 1.091
C6: C5 1.520, Cl7 1.812, C8 1.538, H22 1.089
Cl7: C6 1.812
C8: C6 1.538, C9 1.526, C10 1.533, C11 1.527
C9: C8 1.526, H23 1.090, H24 1.089, H25 1.089
C10: C8 1.533, H26 1.091, H27 1.089, H28 1.091
C11: C8 1.527, H29 1.090, H30 1.092, H31 1.087

SMILES: CN(C)CC[C@H](Cl)C(C)(C)C